**Deprotonation enthalpies of CC(=O)Nn1ccnn1 (calculated, gas phase, 298.15 K, ±2 kJ/mol)**

ion formed	atom	deprotonation enthalpy (kJ/mol)
CC(=O)[N-]n1ccnn1	N	1385.9
[CH2-]C(=O)Nn1ccnn1	C	1493.5